Relaxed molecules: calculated positions (Å); atoms in no particular order

atom,x (Å),y (Å),z (Å)
H1,0.733,2.090,-0.904
C2,0.434,1.382,1.109
H3,-0.628,-1.727,1.917
C4,0.074,0.057,-0.870
H5,0.050,0.397,2.967
C6,0.438,1.266,-0.275
C7,-0.313,-1.036,-0.103
C8,-0.319,-0.897,1.292
C9,-1.084,-2.371,-2.194
C10,-0.707,-2.299,-0.755
H11,0.116,-0.027,-1.947
H12,-1.586,-3.307,-2.430
C13,-0.704,-3.436,-0.079
C14,1.189,3.619,1.023
H15,0.388,3.961,0.364
O16,-0.727,-4.432,0.516
F17,0.038,-2.286,-3.021
H18,2.072,3.384,0.428
H19,-1.728,-1.533,-2.456
C20,0.054,0.289,1.891
O21,0.780,2.505,1.792
H22,1.431,4.401,1.734

SMILES: COc1ccc(C(=C=O)CF)cc1


atom,x (Å),y (Å),z (Å)
C1,1.164,1.445,-1.693
C2,-0.787,-0.552,-1.807
H3,1.833,0.688,-2.105
H4,0.689,1.978,-2.516
N5,0.957,-0.707,1.554
H6,-1.320,-0.037,-2.606
H7,-2.154,-0.490,2.992
H8,-0.204,0.964,2.180
H9,1.748,2.162,-1.118
P10,-0.140,0.703,-0.632
H11,-1.480,-1.206,-1.282
H12,0.015,-1.147,-2.245
O13,-1.755,-1.396,1.244
H14,0.206,-0.212,3.430
H15,1.752,-0.929,-0.275
C16,-1.432,-0.724,2.190
C17,-0.067,-0.107,2.379
C18,0.973,-0.434,0.312

SMILES: CP(C)/C=N\CC=O


atom,x (Å),y (Å),z (Å)
H1,-2.973,-0.810,-0.481
H2,-0.207,1.939,-0.962
C3,0.617,2.087,-1.654
H4,2.738,3.394,-2.447
H5,0.413,2.971,-2.256
H6,-3.497,-2.056,1.656
H7,-2.350,-3.251,-0.227
N8,1.856,2.277,-0.921
C9,-0.172,-1.241,1.490
H10,2.185,0.192,-0.675
C11,-1.519,-1.600,0.900
H12,-2.192,-2.491,2.766
H13,-2.095,0.435,0.418
H14,3.871,2.679,-1.294
H15,0.990,1.842,1.654
H16,-2.651,-0.797,2.569
H17,0.665,1.213,-2.325
C18,2.949,2.510,-1.847
C19,0.487,-0.133,1.266
H20,-1.301,-0.422,-0.905
C21,-1.385,-2.939,0.175
H22,-1.035,-3.717,0.856
C23,1.148,0.971,1.026
H24,3.106,1.660,-2.530
H25,3.141,1.277,0.346
C26,-2.525,-1.744,2.045
H27,-0.676,-2.865,-0.649
C28,-2.000,-0.533,-0.075
C29,2.149,1.122,-0.085
H30,0.265,-1.976,2.161

SMILES: CN(C)CC=C=CC(C)(C)C